Deprotonation enthalpies (computed, isolated molecules, 298.15 K, ±3 kJ/mol):

**CC(=O)c1cccc(S(=O)(=O)NCC(C)(C)C)c1**

ion formed: atom, deprotonation enthalpy (kJ/mol)
CC(=O)c1cccc(S(=O)(=O)[N-]CC(C)(C)C)c1: N, 1407.2
[CH2-]C(=O)c1cccc(S(=O)(=O)NCC(C)(C)C)c1: C, 1470.9

**CC(=O)Oc1cccc(CCCN)c1**

[CH2-]C(=O)Oc1cccc(CCCN)c1: C, 1518.2
CC(=O)Oc1cccc(CCC[NH-])c1: N, 1629.9